Conformers (computed, gas phase, atoms numbered as in the SMILES, hydrogens last, ±0.4 kJ/mol)

CS(=O)(=O)CC(=O)Nc1cccc(C(F)(F)F)c1

conformer	shape	ΔE (kJ/mol)
1	C1-S2-C5-C6 -56°; S2-C5-C6-O7 129°; C5-C6-N8-C9 178°; C6-N8-C9-C10 -172°; C12-C13-C14-F15 -142°; hydrogen bond N8-H···O4 2.02 Å	0.00
2	C1-S2-C5-C6 -56°; S2-C5-C6-O7 128°; C5-C6-N8-C9 179°; C6-N8-C9-C10 9°; C12-C13-C14-F15 -164°; hydrogen bond N8-H···O3 2.03 Å	0.03
3	C1-S2-C5-C6 -56°; S2-C5-C6-O7 128°; C5-C6-N8-C9 179°; C6-N8-C9-C10 -170°; C12-C13-C14-F15 -30°; hydrogen bond N8-H···O3 2.02 Å	0.06
4	C1-S2-C5-C6 -56°; S2-C5-C6-O7 128°; C5-C6-N8-C9 178°; C6-N8-C9-C10 -171°; C12-C13-C14-F15 35°; hydrogen bond N8-H···O3 2.02 Å	0.24
5	C1-S2-C5-C6 179°; S2-C5-C6-O7 137°; C5-C6-N8-C9 -178°; C6-N8-C9-C10 1°; C12-C13-C14-F15 -149°; hydrogen bond N8-H···O4 2.00 Å	6.98

CC(=O)N1CCC(C)CC1

conformer	shape	ΔE (kJ/mol)
1	C1-C2-N4-C5 175°	0.00
2	C1-C2-N4-C5 -7°	7.70
3	C1-C2-N4-C5 0°	20.41
4	C1-C2-N4-C5 0°	22.05

C[C@@H](c1ncc2ccccc2n1)[C@H]1CCCCSCC1

conformer	shape	ΔE (kJ/mol)
1	C1-C2-C3-N4 62°; C1-C2-C13-C14 55°	0.00
2	C1-C2-C3-N4 -160°; C1-C2-C13-C14 -67°	0.66
3	C1-C2-C3-N4 49°; C1-C2-C13-C14 177°	2.49
4	C1-C2-C3-N4 -132°; C1-C2-C13-C14 177°	3.31
5	C1-C2-C3-N4 -109°; C1-C2-C13-C14 58°	3.57

N#CC[C@@](N)(C#N)CC(F)F

conformer	shape	ΔE (kJ/mol)
1	C2-C3-C4-N5 -59°; C3-C4-N5-H14 174°; C3-C4-C8-C9 63°; C4-C8-C9-F10 168°	0.00
2	C2-C3-C4-N5 63°; C3-C4-N5-H14 -179°; C3-C4-C8-C9 -69°; C4-C8-C9-F10 66°	2.97
3	C2-C3-C4-N5 58°; C3-C4-N5-H14 -55°; C3-C4-C8-C9 -177°; C4-C8-C9-F10 -170°	5.46
4	C2-C3-C4-N5 177°; C3-C4-N5-H14 -174°; C3-C4-C8-C9 -177°; C4-C8-C9-F10 -57°	7.58
5	C2-C3-C4-N5 -56°; C3-C4-N5-H14 -177°; C3-C4-C8-C9 -174°; C4-C8-C9-F10 -54°	7.80

NC(=O)[C@@H](O)[C@@H]1C[C@H](O)c2csnc21

conformer	shape	ΔE (kJ/mol)
1	H15-N1-C2-O3 -179°; N1-C2-C4-O5 12°; C2-C4-O5-H18 82°; C2-C4-C6-C7 62°; C7-C8-O9-H23 -50°; hydrogen bond O5-H···N13 2.16 Å; hydrogen bond O9-H···O3 1.87 Å	0.00
2	H15-N1-C2-O3 -176°; N1-C2-C4-O5 179°; C2-C4-O5-H18 -2°; C2-C4-C6-C7 -162°; C7-C8-O9-H23 -54°; hydrogen bond N1-H···N13 1.96 Å; hydrogen bond O5-H···O3 1.89 Å	9.19
3	H15-N1-C2-O3 -2°; N1-C2-C4-O5 179°; C2-C4-O5-H18 -2°; C2-C4-C6-C7 -162°; C7-C8-O9-H23 162°; hydrogen bond N1-H···N13 1.96 Å; hydrogen bond O5-H···O3 1.89 Å	13.85
4	H15-N1-C2-O3 -170°; N1-C2-C4-O5 -174°; C2-C4-O5-H18 -7°; C2-C4-C6-C7 -163°; C7-C8-O9-H23 -172°; hydrogen bond N1-H···N13 1.97 Å; hydrogen bond O5-H···O3 1.88 Å	17.21